## Effects of one substituent, calculated (gas phase, 298.15 K, ±0.5 kcal/mol)

### Bond dissociation enthalpy

substituent: molecule; product; bond dissociation enthalpy (kcal/mol)
- silyl: [SiH3]CO[SiH2]Oc1ccccc1; [CH2][SiH3] + [O][SiH2]Oc1ccccc1; 89.7
- dimethylamino: CN(C)CO[SiH2]Oc1ccccc1; [CH2]N(C)C + [O][SiH2]Oc1ccccc1; 93.9
- formyl: O=CCO[SiH2]Oc1ccccc1; [CH2]C=O + [O][SiH2]Oc1ccccc1; 88.5
- hydroxy: OCO[SiH2]Oc1ccccc1; [CH2]O + [O][SiH2]Oc1ccccc1; 99.9
- H: CO[SiH2]Oc1ccccc1; [CH3] + [O][SiH2]Oc1ccccc1; 94.7
- trimethylsilyl: C[Si](C)(C)CO[SiH2]Oc1ccccc1; [CH2][Si](C)(C)C + [O][SiH2]Oc1ccccc1; 91.4
- dimethylphosphino: CP(C)CO[SiH2]Oc1ccccc1; [CH2]P(C)C + [O][SiH2]Oc1ccccc1; 91.2

- carbamoyl: NC(=O)COC(=O)c1ccccc1; NC(=O)COC(=O)c1[c]cccc1 + [H]; 112.8
- trifluoromethyl: O=C(OCC(F)(F)F)c1ccccc1; O=C(OCC(F)(F)F)c1[c]cccc1 + [H]; 114.0
- methyl: CCOC(=O)c1ccccc1; CCOC(=O)c1[c]cccc1 + [H]; 113.6
- ethyl: CCCOC(=O)c1ccccc1; CCCOC(=O)c1[c]cccc1 + [H]; 113.6
- chloro: O=C(OCCl)c1ccccc1; O=C(OCCl)c1[c]cccc1 + [H]; 114.0
- acetoxy: CC(=O)OCOC(=O)c1ccccc1; CC(=O)OCOC(=O)c1[c]cccc1 + [H]; 114.8
- methylthio: CSCOC(=O)c1ccccc1; CSCOC(=O)c1[c]cccc1 + [H]; 113.8
- methoxy: COCOC(=O)c1ccccc1; COCOC(=O)c1[c]cccc1 + [H]; 113.8
- cyano: N#CCOC(=O)c1ccccc1; N#CCOC(=O)c1[c]cccc1 + [H]; 114.0
- acetyl: CC(=O)COC(=O)c1ccccc1; CC(=O)COC(=O)c1[c]cccc1 + [H]; 113.6
- carboxy: O=C(O)COC(=O)c1ccccc1; O=C(O)COC(=O)c1[c]cccc1 + [H]; 113.8
- vinyl: C=CCOC(=O)c1ccccc1; C=CCOC(=O)c1[c]cccc1 + [H]; 113.5
- acetamido: CC(=O)NCOC(=O)c1ccccc1; CC(=O)NCOC(=O)c1[c]cccc1 + [H]; 114.0
- formyl: O=CCOC(=O)c1ccccc1; O=CCOC(=O)c1[c]cccc1 + [H]; 113.7
- bromo: O=C(OCBr)c1ccccc1; O=C(OCBr)c1[c]cccc1 + [H]; 114.9
- ethynyl: C#CCOC(=O)c1ccccc1; C#CCOC(=O)c1[c]cccc1 + [H]; 113.9
- fluoro: O=C(OCF)c1ccccc1; O=C(OCF)c1[c]cccc1 + [H]; 113.8
- benzyl: O=C(OCCc1ccccc1)c1ccccc1; O=C(OCCc1ccccc1)c1[c]cccc1 + [H]; 113.7
- methylsulfonyl: CS(=O)(=O)COC(=O)c1ccccc1; CS(=O)(=O)COC(=O)c1[c]cccc1 + [H]; 114.2
- hydroxy: O=C(OCO)c1ccccc1; O=C(OCO)c1[c]cccc1 + [H]; 114.8
- mercapto: O=C(OCS)c1ccccc1; O=C(OCS)c1[c]cccc1 + [H]; 113.8
- isopropyl: CC(C)COC(=O)c1ccccc1; CC(C)COC(=O)c1[c]cccc1 + [H]; 113.5
- amino: NCOC(=O)c1ccccc1; NCOC(=O)c1[c]cccc1 + [H]; 113.6
- aminomethyl: NCCOC(=O)c1ccccc1; NCCOC(=O)c1[c]cccc1 + [H]; 113.3
- methoxycarbonyl: COC(=O)COC(=O)c1ccccc1; COC(=O)COC(=O)c1[c]cccc1 + [H]; 113.7
- phenyl: O=C(OCc1ccccc1)c1ccccc1; O=C(OCc1ccccc1)c1[c]cccc1 + [H]; 113.6
- nitro: O=C(OC[N+](=O)[O-])c1ccccc1; O=C(OC[N+](=O)[O-])c1[c]cccc1 + [H]; 113.8
- dimethylamino: CN(C)COC(=O)c1ccccc1; CN(C)COC(=O)c1[c]cccc1 + [H]; 113.6
- tert-butyl: CC(C)(C)COC(=O)c1ccccc1; CC(C)(C)COC(=O)c1[c]cccc1 + [H]; 113.5
- cyclopropyl: O=C(OCC1CC1)c1ccccc1; O=C(OCC1CC1)c1[c]cccc1 + [H]; 113.6
- hydroxymethyl: O=C(OCCO)c1ccccc1; O=C(OCCO)c1[c]cccc1 + [H]; 113.6

### Proton affinity

substituent: molecule; product; proton affinity (kcal/mol)
- chloromethyl: CCCC(N)CCl; CCCC([NH3+])CCl; 219.3
- fluoromethyl: CCCC(N)CF; CCCC([NH3+])CF; 218.7
- hydroxy: CCCC(N)O; CCCC([NH3+])O; 216.4
- 4-chlorophenyl: CCCC(N)c1ccc(Cl)cc1; CCCC([NH3+])c1ccc(Cl)cc1; 220.9
- hydroxymethyl: CCCC(N)CO; CCCC([NH3+])CO; 224.8
- 4-fluorophenyl: CCCC(N)c1ccc(F)cc1; CCCC([NH3+])c1ccc(F)cc1; 221.3
- allyl: C=CCC(N)CCC; C=CCC([NH3+])CCC; 225.6
- cyano: CCCC(N)C#N; CCCC([NH3+])C#N; 203.9
- methoxymethyl: CCCC(N)COC; CCCC([NH3+])COC; 227.3